Conformers of CC[C@@H]1C[C@]2(C(F)F)SCCC[C@H]12 (computed, isolated molecules, atoms numbered as in the SMILES, hydrogens last, ±0.4 kJ/mol)

| conformer | shape | energy above the lowest (kJ/mol) |
| --- | --- | --- |
| 1 | C1-C2-C3-C4 -76°; C4-C5-C6-F7 165° | 0.00 |
| 2 | C1-C2-C3-C4 179°; C4-C5-C6-F7 48°; C4 on C5 axial; C6 on C5 axial; C3 on C13 axial | 3.00 |
| 3 | C1-C2-C3-C4 -69°; C4-C5-C6-F7 46° | 3.77 |
| 4 | C1-C2-C3-C4 180°; C4-C5-C6-F7 46° | 4.07 |
| 5 | C1-C2-C3-C4 -76°; C4-C5-C6-F7 58° | 6.44 |